**Calculated conformers (isolated molecules, atoms numbered as in the SMILES, hydrogens last, ±0.1 kcal/mol)**

**CCCSC(=O)CC(F)(F)F**

conformer	shape	relative energy (kcal/mol)
1	C1-C2-C3-S4 -179°; C2-C3-S4-C5 81°; C3-S4-C5-O6 0°; S4-C5-C7-C8 -107°; C5-C7-C8-F9 -62°	0.00
2	C1-C2-C3-S4 -65°; C2-C3-S4-C5 -82°; C3-S4-C5-O6 -3°; S4-C5-C7-C8 -106°; C5-C7-C8-F9 178°	0.01
3	C1-C2-C3-S4 65°; C2-C3-S4-C5 -98°; C3-S4-C5-O6 -3°; S4-C5-C7-C8 -102°; C5-C7-C8-F9 61°	0.04
4	C1-C2-C3-S4 65°; C2-C3-S4-C5 83°; C3-S4-C5-O6 0°; S4-C5-C7-C8 -109°; C5-C7-C8-F9 -62°	0.22
5	C1-C2-C3-S4 -180°; C2-C3-S4-C5 -81°; C3-S4-C5-O6 -1°; S4-C5-C7-C8 -173°; C5-C7-C8-F9 178°	0.29

**CC(=O)c1nc2ccc(S)cc2[nH]1**

conformer	shape	relative energy (kcal/mol)
1	C1-C2-C4-N5 0°; C8-C9-S10-H19 -35°	0.00
2	C1-C2-C4-N5 0°; C8-C9-S10-H19 180°	0.00

**O/N=C\c1cncc2c1CC2**

conformer	shape	relative energy (kcal/mol)
1	H12-O1-N2-C3 -180°; N2-C3-C4-C5 179°	0.00
2	H12-O1-N2-C3 180°; N2-C3-C4-C5 0°	1.21

**F[C@H]1CCC[C@H](Cl)[C@@H]1[C@H](Br)c1cccnc1**

conformer	shape	relative energy (kcal/mol)
1	C6-C8-C9-Br10 60°; C8-C9-C11-C12 -84°; F1 on C2 equatorial; Cl7 on C6 axial; C9 on C8 equatorial	0.00
2	C6-C8-C9-Br10 164°; C8-C9-C11-C12 -122°; F1 on C2 equatorial; Cl7 on C6 axial; C9 on C8 equatorial	0.72
3	C6-C8-C9-Br10 -168°; C8-C9-C11-C12 54°; F1 on C2 axial; Cl7 on C6 equatorial; C9 on C8 axial	1.56
4	C6-C8-C9-Br10 -102°; C8-C9-C11-C12 75°; F1 on C2 equatorial; Cl7 on C6 axial; C9 on C8 equatorial	1.62
5	C6-C8-C9-Br10 -66°; C8-C9-C11-C12 -88°; F1 on C2 axial; Cl7 on C6 equatorial; C9 on C8 axial	2.47